**Reaction enthalpies from bond strengths, calculated (gas phase, 298.15 K, bond dissociation enthalpies in kcal/mol, from a machine-learned potential, ±0.5 kcal/mol)**

CP(C)CC(Cl)CN + chlorine, ClCl → NCCl + CP(C)CC(Cl)Cl: ΔH -21.6 kcal/mol
  broken: C-C in CP(C)CC(Cl)CN 80.5, Cl-Cl in chlorine, ClCl 57.8
  formed: C-Cl in NCCl 81.9, C-Cl in CP(C)CC(Cl)Cl 78.0

CS(=O)C(Cl)CO + hydrogen chloride, Cl → chlorine, ClCl + CS(=O)CCO: ΔH 28.2 kcal/mol
  broken: Cl-C in CS(=O)C(Cl)CO 82.1, Cl-H in hydrogen chloride, Cl 103.0
  formed: Cl-Cl in chlorine, ClCl 57.8, C-H in CS(=O)CCO 99.1

CS(=O)CC(Cl)C1CC1 + hydrogen, [H][H] → dimethyl sulfoxide, CS(C)=O + chloromethylcyclopropane, ClCC1CC1: ΔH -6.5 kcal/mol
  broken: C-C in CS(=O)CC(Cl)C1CC1 86.3, H-H in hydrogen, [H][H] 104.1
  formed: C-H in dimethyl sulfoxide, CS(C)=O 101.5, C-H in chloromethylcyclopropane, ClCC1CC1 95.4